Isomers of C11H11F3N2, computed (isolated molecules, 298.15 K, from a machine-learned potential, ±0.7 kcal/mol)

| isomer | relative enthalpy (kcal/mol) |
| --- | --- |
| CN(C)c1cccc2cc(C(F)(F)F)[nH]c12 | 5.6 |
| CN(C)c1cc2cccc(C(F)(F)F)c2[nH]1 | 1.4 |
| N#Cc1ccc(C[C@@H](CN)C(F)(F)F)cc1 | 0.0 |